## Computed effects of one substituent (isolated molecules, 298.15 K, from a machine-learned potential, ±0.02 eV)

### Bond dissociation enthalpy

| substituent | molecule | product | bond dissociation enthalpy (eV) |
| --- | --- | --- | --- |
| 4-chlorophenyl | O=C(Cc1ccc(Cl)cc1)C(=O)C[N+](=O)[O-] | O=C([CH]c1ccc(Cl)cc1)C(=O)C[N+](=O)[O-] + [H] | 3.525 |
| dimethylphosphino | CP(C)CC(=O)C(=O)C[N+](=O)[O-] | CP(C)[CH]C(=O)C(=O)C[N+](=O)[O-] + [H] | 3.749 |
| trifluoromethoxy | O=C(COC(F)(F)F)C(=O)C[N+](=O)[O-] | O=C([CH]OC(F)(F)F)C(=O)C[N+](=O)[O-] + [H] | 3.796 |
| cyclobutyl | O=C(CC1CCC1)C(=O)C[N+](=O)[O-] | O=C([CH]C1CCC1)C(=O)C[N+](=O)[O-] + [H] | 3.874 |
| acetyl | CC(=O)CC(=O)C(=O)C[N+](=O)[O-] | CC(=O)[CH]C(=O)C(=O)C[N+](=O)[O-] + [H] | 4.013 |
| H | CC(=O)C(=O)C[N+](=O)[O-] | [CH2]C(=O)C(=O)C[N+](=O)[O-] + [H] | 4.137 |

### Oxime formation with NO

| substituent | molecule | product | reaction enthalpy (eV) |
| --- | --- | --- | --- |
| nitroamino | CN(C)CC(=O)CN[N+](=O)[O-] | CN(C)CC(CN[N+](=O)[O-])=NO + O | -0.557 |
| fluoro | CN(C)CC(=O)CF | CN(C)CC(CF)=NO + O | -0.553 |
| bromo | CN(C)CC(=O)CBr | CN(C)CC(CBr)=NO + O | -0.549 |
| chloro | CN(C)CC(=O)CCl | CN(C)CC(CCl)=NO + O | -0.542 |
| hydroxymethyl | CN(C)CC(=O)CCO | CN(C)CC(CCO)=NO + O | -0.538 |
| mercapto | CN(C)CC(=O)CS | CN(C)CC(CS)=NO + O | -0.536 |
| carbamoyl | CN(C)CC(=O)CC(N)=O | CN(C)CC(CC(N)=O)=NO + O | -0.535 |
| vinyl | C=CCC(=O)CN(C)C | C=CCC(CN(C)C)=NO + O | -0.530 |
| dimethylamino | CN(C)CC(=O)CN(C)C | CN(C)CC(CN(C)C)=NO + O | -0.524 |
| H | CC(=O)CN(C)C | CC(CN(C)C)=NO + O | -0.518 |
| hydroxy | CN(C)CC(=O)CO | CN(C)CC(CO)=NO + O | -0.504 |
| cyano | CN(C)CC(=O)CC#N | CN(C)CC(CC#N)=NO + O | -0.503 |
| ethyl | CCCC(=O)CN(C)C | CCCC(CN(C)C)=NO + O | -0.499 |
| isopropyl | CC(C)CC(=O)CN(C)C | CC(C)CC(CN(C)C)=NO + O | -0.496 |
| diazomethyl | CN(C)CC(=O)CC=[N+]=[N-] | CN(C)CC(CC=[N+]=[N-])=NO + O | -0.485 |
| methoxycarbonyl | COC(=O)CC(=O)CN(C)C | COC(=O)CC(CN(C)C)=NO + O | -0.484 |
| methyl | CCC(=O)CN(C)C | CCC(CN(C)C)=NO + O | -0.483 |
| phenyl | CN(C)CC(=O)Cc1ccccc1 | CN(C)CC(Cc1ccccc1)=NO + O | -0.479 |
| nitrosooxy | CN(C)CC(=O)CON=O | CN(C)CC(CON=O)=NO + O | -0.471 |
| acetamido | CC(=O)NCC(=O)CN(C)C | CC(=O)NCC(CN(C)C)=NO + O | -0.462 |

### Proton affinity

| substituent | molecule | product | proton affinity (eV) |
| --- | --- | --- | --- |
| H | CS(=O)(=O)CC(N)C#N | CS(=O)(=O)CC([NH3+])C#N | 8.954 |
| vinyl | C=CC(N)(C#N)CS(C)(=O)=O | C=CC([NH3+])(C#N)CS(C)(=O)=O | 9.175 |
| methoxycarbonyl | COC(=O)C(N)(C#N)CS(C)(=O)=O | COC(=O)C([NH3+])(C#N)CS(C)(=O)=O | 9.181 |
| methoxymethyl | COCC(N)(C#N)CS(C)(=O)=O | COCC([NH3+])(C#N)CS(C)(=O)=O | 9.276 |
| carboxymethyl | CS(=O)(=O)CC(N)(C#N)CC(=O)O | CS(=O)(=O)CC([NH3+])(C#N)CC(=O)O | 9.300 |
| 4-aminophenyl | CS(=O)(=O)CC(N)(C#N)c1ccc(N)cc1 | CS(=O)(=O)CC([NH3+])(C#N)c1ccc(N)cc1 | 9.383 |